# Bond dissociation enthalpies (calculated, gas phase, 298.15 K, from a machine-learned potential, ±0.5 kcal/mol)

## CC(CCN)CC1CC1

bond	radicals formed	bond dissociation enthalpy (kcal/mol)
C-C	methyl radical, [CH3] + NCC[CH]CC1CC1	87.8
C-C	C[CH]CC1CC1 + [CH2]CN	87.1
C-C	[CH2]C(C)CC1CC1 + [CH2]N	81.5
C-N	[CH2]CC(C)CC1CC1 + amino radical, [NH2]	84.6
C-C	C[CH]CCN + [CH2]C1CC1	83.9
C-C	[CH2]C(C)CCN + [CH]1CC1	98.1
C-H	[CH2]C(CCN)CC1CC1 + hydrogen atom, [H]	101.4
C-H	C[C](CCN)CC1CC1 + hydrogen atom, [H]	96.3
C-H	CC([CH]CN)CC1CC1 + hydrogen atom, [H]	98.4
C-H	CC(C[CH]N)CC1CC1 + hydrogen atom, [H]	91.3
N-H	CC(CC[NH])CC1CC1 + hydrogen atom, [H]	99.2
C-H	CC([CH]C1CC1)CCN + hydrogen atom, [H]	96.3
C-H	CC(CCN)C[C]1CC1 + hydrogen atom, [H]	105.4
C-H	CC(CCN)CC1[CH]C1 + hydrogen atom, [H]	108.5

## C#CC1CC(NC(C)=O)OC1=O

bond	radicals formed	bond dissociation enthalpy (kcal/mol)
C-C	[C]#C + CC(=O)NC1C[CH]C(=O)O1	116.9
C-N	C#CC1C[CH]OC1=O + CC([NH])=O	97.1
C-N	C#CC1CC([NH])OC1=O + acetyl radical, C[C]=O	95.9
C-C	C#CC1CC(N[C]=O)OC1=O + methyl radical, [CH3]	89.8
C-H	[C]#CC1CC(NC(C)=O)OC1=O + hydrogen atom, [H]	133.6
C-H	C#C[C]1CC(NC(C)=O)OC1=O + hydrogen atom, [H]	84.1
C-H	C#CC1[CH]C(NC(C)=O)OC1=O + hydrogen atom, [H]	100.1
C-H	C#CC1C[C](NC(C)=O)OC1=O + hydrogen atom, [H]	95.5
N-H	C#CC1CC([N]C(C)=O)OC1=O + hydrogen atom, [H]	109.2
C-H	C#CC1CC(NC([CH2])=O)OC1=O + hydrogen atom, [H]	98.1

## FC(F)(F)C1CCCC1C1CC1

bond	radicals formed	bond dissociation enthalpy (kcal/mol)
C-F	fluorine atom, [F] + F[C](F)C1CCCC1C1CC1	127.8
C-C	F[C](F)F + [CH]1CCCC1C1CC1	99.1
C-C	FC(F)(F)C1[CH]CCC1 + [CH]1CC1	96.3
C-H	FC(F)(F)[C]1CCCC1C1CC1 + hydrogen atom, [H]	98.1
C-H	FC(F)(F)C1[CH]CCC1C1CC1 + hydrogen atom, [H]	97.8
C-H	FC(F)(F)C1C[CH]CC1C1CC1 + hydrogen atom, [H]	98.8
C-H	FC(F)(F)C1CC[CH]C1C1CC1 + hydrogen atom, [H]	97.7
C-H	FC(F)(F)C1CCC[C]1C1CC1 + hydrogen atom, [H]	95.3
C-H	FC(F)(F)C1CCCC1[C]1CC1 + hydrogen atom, [H]	106.1
C-H	FC(F)(F)C1CCCC1C1[CH]C1 + hydrogen atom, [H]	108.9